Proton affinities of NCc1cnc(Cc2ccccc2)nc1 (calculated, gas phase, 298.15 K, ±0.03 eV):

{"ion_formed": "NCc1cnc(Cc2ccccc2)[nH+]c1", "atom": "N", "proton_affinity_ev": 9.968}
{"ion_formed": "[NH3+]Cc1cnc(Cc2ccccc2)nc1", "atom": "N", "proton_affinity_ev": 9.269}